Calculated reaction enthalpies from bond strengths (isolated molecules, 298.15 K, bond dissociation enthalpies in kcal/mol, machine-learned potential, ±0.4 kcal/mol)

OCC(O)Cl + [H][H] -> OCCCl + O: ΔH -14.6 kcal/mol
  broken: C-O in OCC(O)Cl 99.0, H-H in [H][H] 104.1
  formed: C-H in OCCCl 99.1, O-H in O 118.6